Reaction thermochemistry, calculated (gas phase, 298.15 K, ±0.03 eV)

reaction: type | reaction enthalpy (eV) | Gibbs energy of reaction (eV)
- O=C(CCO)ON=CC(F)F + chlorine, ClCl = O=C(CCO)ON=CC(F)(F)Cl + hydrogen chloride, Cl: chlorination of a saturated carbon | -1.129 | -1.087
- O=C(CCO)ON=CC(F)F + hydrogen, [H][H] = O=C(CCO)ONCC(F)F: hydrogenation of the C=N bond | -0.925 | -0.511
- COS(=O)(=O)OCC1CO1 + chlorine, ClCl = COS(=O)(=O)OC(Cl)C1CO1 + hydrogen chloride, Cl: chlorination of a saturated carbon | -1.221 | -1.171
- COS(=O)(=O)OCC1CO1 + methane, C = methyloxirane, CC1CO1 + dimethyl sulfate, COS(=O)(=O)OC: exchange of groups with methane | 0.176 | 0.087
- O=[N+]([O-])C(F)(F)c1cocn1 + nitric acid, O[N+](=O)[O-] = O=[N+]([O-])c1ocnc1C(F)(F)[N+](=O)[O-] + water, O: nitration of the aromatic ring with nitric acid | -0.717 | -0.633
- O=[N+]([O-])C(F)(F)c1cocn1 + chlorine, ClCl = O=[N+]([O-])C(F)(F)c1ncoc1Cl + hydrogen chloride, Cl: chlorination of the aromatic ring | -1.009 | -0.974
- CC(C)c1ccnc(C(C)C)n1 + chlorine, ClCl = CC(C)c1ncc(Cl)c(C(C)C)n1 + hydrogen chloride, Cl: chlorination of the aromatic ring | -1.201 | -1.174
- CC(C)c1ccnc(C(C)C)n1 + chlorine, ClCl = CC(C)c1nccc(C(C)CCl)n1 + hydrogen chloride, Cl: chlorination of a saturated carbon | -1.255 | -1.223
- FC1CCN(F)C1 + chlorine, ClCl = FC1CC(Cl)N(F)C1 + hydrogen chloride, Cl: chlorination of a saturated carbon | -1.190 | -1.161
- FC1CCN(F)C1 + chlorine, ClCl = FN1CCC(F)(Cl)C1 + hydrogen chloride, Cl: chlorination of a saturated carbon | -1.298 | -1.262
- C=C(C)C(F)C[Si](C)(C)C + water, O = CC(CO)C(F)C[Si](C)(C)C: addition of water to the C=C bond | -0.325 | 0.160
- C=C(C)C(F)C[Si](C)(C)C + methane, C = C=C(C)C(C)F + C[Si](C)(C)C: exchange of groups with methane | 0.058 | -0.014
- CCC1CC(SC)C(=O)O1 + chlorine, ClCl = CCC1CC(SCCl)C(=O)O1 + hydrogen chloride, Cl: chlorination of a saturated carbon | -1.181 | -1.137
- CCC1CC(SC)C(=O)O1 + chlorine, ClCl = CSC1CC(CCCl)OC1=O + hydrogen chloride, Cl: chlorination of a saturated carbon | -1.207 | -1.187
- COCC1CCC(C2CCC2)CC1 + chlorine, ClCl = COCC1CCC(Cl)(C2CCC2)CC1 + hydrogen chloride, Cl: chlorination of a saturated carbon | -1.480 | -1.430
- COCC1CCC(C2CCC2)CC1 + hydrogen, [H][H] = CCCCC1CCC(COC)CC1: opening of the four-membered ring with hydrogen | -1.424 | -1.124